## Computed conformers (gas phase, atoms numbered as in the SMILES, hydrogens last, ±0.4 kJ/mol)

### CC(C)[C@@H]1CN[C@@H]([Si](C)(C)C)[C@H](C(=O)O)C1

conformer  shape                                                                                                                                               energy above the lowest (kJ/mol)
1          C1-C2-C4-C5 -179°; N6-C7-Si8-C9 50°; C7-C12-C13-O14 -43°; C12-C13-O15-H39 177°; C2 on C4 equatorial; Si8 on C7 equatorial; C13 on C12 equatorial    0.0
2          C1-C2-C4-C5 -71°; N6-C7-Si8-C9 -50°; C7-C12-C13-O14 -57°; C12-C13-O15-H39 178°; C2 on C4 equatorial; Si8 on C7 equatorial; C13 on C12 equatorial    1.2
3          C1-C2-C4-C5 55°; N6-C7-Si8-C9 50°; C7-C12-C13-O14 -43°; C12-C13-O15-H39 177°; C2 on C4 equatorial; Si8 on C7 equatorial; C13 on C12 equatorial      1.2
4          C1-C2-C4-C5 -166°; N6-C7-Si8-C9 177°; C7-C12-C13-O14 130°; C12-C13-O15-H39 -179°; C2 on C4 equatorial; Si8 on C7 equatorial; C13 on C12 equatorial  3.0

### CC(C)[C@@H]1CN[C@H]([Si](C)(C)C)[C@@H](C(=O)O)C1

conformer  shape                                                                                                                                         energy above the lowest (kJ/mol)
1          C1-C2-C4-C5 -65°; N6-C7-Si8-C9 -169°; C7-C12-C13-O14 40°; C12-C13-O15-H39 -177°; C2 on C4 axial; Si8 on C7 equatorial; C13 on C12 equatorial  0.0
2          C1-C2-C4-C5 46°; N6-C7-Si8-C9 69°; C7-C12-C13-O14 43°; C12-C13-O15-H39 -177°; C2 on C4 axial; Si8 on C7 equatorial; C13 on C12 equatorial     11.9
3          C1-C2-C4-C5 -54°; N6-C7-Si8-C9 68°; C7-C12-C13-O14 27°; C12-C13-O15-H39 -178°                                                                 12.3
4          C1-C2-C4-C5 170°; N6-C7-Si8-C9 -66°; C7-C12-C13-O14 11°; C12-C13-O15-H39 -179°                                                                17.6
5          C1-C2-C4-C5 61°; N6-C7-Si8-C9 -67°; C7-C12-C13-O14 9°; C12-C13-O15-H39 -179°                                                                  17.9